Conformers, computed (isolated molecules, atoms numbered as in the SMILES, hydrogens last, machine-learned potential, ±0.1 kcal/mol)

**C1=CC(c2cccs2)C=CC1**

| conformer | shape | relative energy (kcal/mol) |
| --- | --- | --- |
| 1 | C2-C3-C4-C5 117° | 0.00 |
| 2 | C2-C3-C4-C5 -62° | 0.59 |

**OCCN1CCC[C@H]2CCC[C@H]21**

| conformer | shape | relative energy (kcal/mol) |
| --- | --- | --- |
| 1 | H13-O1-C2-C3 -39°; O1-C2-C3-N4 53°; C2-C3-N4-C5 -150°; C3 on N4 axial; C9 on C8 equatorial; C11 on C12 axial; hydrogen bond O1-H···N4 2.19 Å | 0.00 |
| 2 | H13-O1-C2-C3 37°; O1-C2-C3-N4 -51°; C2-C3-N4-C5 -80°; C3 on N4 axial; C9 on C8 equatorial; C11 on C12 axial; hydrogen bond O1-H···N4 2.16 Å | 0.26 |
| 3 | H13-O1-C2-C3 -39°; O1-C2-C3-N4 50°; C2-C3-N4-C5 -143°; hydrogen bond O1-H···N4 2.18 Å | 1.64 |
| 4 | H13-O1-C2-C3 65°; O1-C2-C3-N4 -172°; C2-C3-N4-C5 171°; C3 on N4 equatorial; C9 on C8 equatorial; C11 on C12 axial | 2.17 |
| 5 | H13-O1-C2-C3 -66°; O1-C2-C3-N4 -170°; C2-C3-N4-C5 170°; C3 on N4 equatorial; C9 on C8 equatorial; C11 on C12 axial | 2.36 |

**COC(=O)c1cc(-c2ccc(N)cc2)on1**

| conformer | shape | relative energy (kcal/mol) |
| --- | --- | --- |
| 1 | C1-O2-C3-O4 0°; O2-C3-C5-C6 -180°; C6-C7-C8-C9 -179°; C10-C11-N12-H23 -25° | 0.00 |
| 2 | C1-O2-C3-O4 0°; O2-C3-C5-C6 -1°; C6-C7-C8-C9 178°; C10-C11-N12-H23 157° | 1.16 |
| 3 | C1-O2-C3-O4 174°; O2-C3-C5-C6 166°; C6-C7-C8-C9 -2°; C10-C11-N12-H23 25° | 6.89 |

**C=C[C@H]1CN(SC)CCO1**

| conformer | shape | relative energy (kcal/mol) |
| --- | --- | --- |
| 1 | C1-C2-C3-C4 -119°; C4-N5-S6-C7 66°; C2 on C3 equatorial; S6 on N5 equatorial | 0.00 |
| 2 | C1-C2-C3-C4 111°; C4-N5-S6-C7 66°; C2 on C3 equatorial; S6 on N5 equatorial | 0.35 |

**CC#C/C=C/[C@H](S)C=O**

| conformer | shape | relative energy (kcal/mol) |
| --- | --- | --- |
| 1 | C4-C5-C6-S7 -118°; C5-C6-S7-H16 -174°; C5-C6-C8-O9 -134° | 0.00 |
| 2 | C4-C5-C6-S7 -110°; C5-C6-S7-H16 -64°; C5-C6-C8-O9 15° | 0.09 |
| 3 | C4-C5-C6-S7 12°; C5-C6-S7-H16 179°; C5-C6-C8-O9 -122° | 0.52 |
| 4 | C4-C5-C6-S7 3°; C5-C6-S7-H16 -60°; C5-C6-C8-O9 -111° | 0.94 |
| 5 | C4-C5-C6-S7 -113°; C5-C6-S7-H16 68°; C5-C6-C8-O9 3° | 1.66 |

**CC#C/C=C\[C@H](S)C=O**

| conformer | shape | relative energy (kcal/mol) |
| --- | --- | --- |
| 1 | C4-C5-C6-S7 -103°; C5-C6-S7-H16 -63°; C5-C6-C8-O9 14° | 0.00 |
| 2 | C4-C5-C6-S7 -101°; C5-C6-S7-H16 -64°; C5-C6-C8-O9 14° | 0.01 |
| 3 | C4-C5-C6-S7 -131°; C5-C6-S7-H16 -120°; C5-C6-C8-O9 122° | 0.47 |
| 4 | C4-C5-C6-S7 -116°; C5-C6-S7-H16 -175°; C5-C6-C8-O9 -135° | 0.65 |
| 5 | C4-C5-C6-S7 -92°; C5-C6-S7-H16 70°; C5-C6-C8-O9 0° | 1.26 |